**Bond dissociation enthalpy by substituent, calculated (gas phase, 298.15 K, ±0.6 kcal/mol)**

{"substituent": "methylthio", "molecule": "C=Cc1cccc(NCSC)c1", "product": "C=Cc1[c]ccc(NCSC)c1 + [H]", "bond_dissociation_enthalpy_kcal_per_mol": 113.1}
{"substituent": "ethyl", "molecule": "C=Cc1cccc(NCCC)c1", "product": "C=Cc1[c]ccc(NCCC)c1 + [H]", "bond_dissociation_enthalpy_kcal_per_mol": 113.2}
{"substituent": "aminomethyl", "molecule": "C=Cc1cccc(NCCN)c1", "product": "C=Cc1[c]ccc(NCCN)c1 + [H]", "bond_dissociation_enthalpy_kcal_per_mol": 113.3}
{"substituent": "dimethylamino", "molecule": "C=Cc1cccc(NCN(C)C)c1", "product": "C=Cc1[c]ccc(NCN(C)C)c1 + [H]", "bond_dissociation_enthalpy_kcal_per_mol": 113.3}
{"substituent": "methyl", "molecule": "C=Cc1cccc(NCC)c1", "product": "C=Cc1[c]ccc(NCC)c1 + [H]", "bond_dissociation_enthalpy_kcal_per_mol": 113.3}
{"substituent": "acetyl", "molecule": "C=Cc1cccc(NCC(C)=O)c1", "product": "C=Cc1[c]ccc(NCC(C)=O)c1 + [H]", "bond_dissociation_enthalpy_kcal_per_mol": 113.3}
{"substituent": "amino", "molecule": "C=Cc1cccc(NCN)c1", "product": "C=Cc1[c]ccc(NCN)c1 + [H]", "bond_dissociation_enthalpy_kcal_per_mol": 113.4}
{"substituent": "methoxycarbonyl", "molecule": "C=Cc1cccc(NCC(=O)OC)c1", "product": "C=Cc1[c]ccc(NCC(=O)OC)c1 + [H]", "bond_dissociation_enthalpy_kcal_per_mol": 113.4}
{"substituent": "cyano", "molecule": "C=Cc1cccc(NCC#N)c1", "product": "C=Cc1[c]ccc(NCC#N)c1 + [H]", "bond_dissociation_enthalpy_kcal_per_mol": 113.4}
{"substituent": "nitro", "molecule": "C=Cc1cccc(NC[N+](=O)[O-])c1", "product": "C=Cc1[c]ccc(NC[N+](=O)[O-])c1 + [H]", "bond_dissociation_enthalpy_kcal_per_mol": 113.6}
{"substituent": "carbamoyl", "molecule": "C=Cc1cccc(NCC(N)=O)c1", "product": "C=Cc1[c]ccc(NCC(N)=O)c1 + [H]", "bond_dissociation_enthalpy_kcal_per_mol": 113.6}
{"substituent": "tert-butyl", "molecule": "C=Cc1cccc(NCC(C)(C)C)c1", "product": "C=Cc1[c]ccc(NCC(C)(C)C)c1 + [H]", "bond_dissociation_enthalpy_kcal_per_mol": 113.9}

{"substituent": "methyl", "molecule": "COC(=O)C(C)NC(=O)c1ccccc1", "product": "COC(=O)C(C)NC(=O)c1[c]cccc1 + [H]", "bond_dissociation_enthalpy_kcal_per_mol": 111.0}
{"substituent": "tert-butyl", "molecule": "COC(=O)C(NC(=O)c1ccccc1)C(C)(C)C", "product": "COC(=O)C(NC(=O)c1[c]cccc1)C(C)(C)C + [H]", "bond_dissociation_enthalpy_kcal_per_mol": 111.0}
{"substituent": "amino", "molecule": "COC(=O)C(N)NC(=O)c1ccccc1", "product": "COC(=O)C(N)NC(=O)c1[c]cccc1 + [H]", "bond_dissociation_enthalpy_kcal_per_mol": 111.0}
{"substituent": "bromo", "molecule": "COC(=O)C(Br)NC(=O)c1ccccc1", "product": "COC(=O)C(Br)NC(=O)c1[c]cccc1 + [H]", "bond_dissociation_enthalpy_kcal_per_mol": 111.2}
{"substituent": "acetyl", "molecule": "COC(=O)C(NC(=O)c1ccccc1)C(C)=O", "product": "COC(=O)C(NC(=O)c1[c]cccc1)C(C)=O + [H]", "bond_dissociation_enthalpy_kcal_per_mol": 111.4}
{"substituent": "nitro", "molecule": "COC(=O)C(NC(=O)c1ccccc1)[N+](=O)[O-]", "product": "COC(=O)C(NC(=O)c1[c]cccc1)[N+](=O)[O-] + [H]", "bond_dissociation_enthalpy_kcal_per_mol": 111.5}
{"substituent": "hydroxy", "molecule": "COC(=O)C(O)NC(=O)c1ccccc1", "product": "COC(=O)C(O)NC(=O)c1[c]cccc1 + [H]", "bond_dissociation_enthalpy_kcal_per_mol": 111.6}
{"substituent": "carbamoyl", "molecule": "COC(=O)C(NC(=O)c1ccccc1)C(N)=O", "product": "COC(=O)C(NC(=O)c1[c]cccc1)C(N)=O + [H]", "bond_dissociation_enthalpy_kcal_per_mol": 111.7}
{"substituent": "ethyl", "molecule": "CCC(NC(=O)c1ccccc1)C(=O)OC", "product": "CCC(NC(=O)c1[c]cccc1)C(=O)OC + [H]", "bond_dissociation_enthalpy_kcal_per_mol": 111.8}
{"substituent": "formyl", "molecule": "COC(=O)C(C=O)NC(=O)c1ccccc1", "product": "COC(=O)C(C=O)NC(=O)c1[c]cccc1 + [H]", "bond_dissociation_enthalpy_kcal_per_mol": 112.0}
{"substituent": "methylsulfonyl", "molecule": "COC(=O)C(NC(=O)c1ccccc1)S(C)(=O)=O", "product": "COC(=O)C(NC(=O)c1[c]cccc1)S(C)(=O)=O + [H]", "bond_dissociation_enthalpy_kcal_per_mol": 113.6}
{"substituent": "fluoro", "molecule": "COC(=O)C(F)NC(=O)c1ccccc1", "product": "COC(=O)C(F)NC(=O)c1[c]cccc1 + [H]", "bond_dissociation_enthalpy_kcal_per_mol": 115.0}

{"substituent": "isopropyl", "molecule": "CC(C)c1nc2ccc(C#N)cc2[nH]1", "product": "CC(C)c1nc2c[c]c(C#N)cc2[nH]1 + [H]", "bond_dissociation_enthalpy_kcal_per_mol": 114.7}
{"substituent": "hydroxymethyl", "molecule": "N#Cc1ccc2nc(CO)[nH]c2c1", "product": "N#Cc1[c]cc2nc(CO)[nH]c2c1 + [H]", "bond_dissociation_enthalpy_kcal_per_mol": 114.7}
{"substituent": "acetamido", "molecule": "CC(=O)Nc1nc2ccc(C#N)cc2[nH]1", "product": "CC(=O)Nc1nc2c[c]c(C#N)cc2[nH]1 + [H]", "bond_dissociation_enthalpy_kcal_per_mol": 114.8}
{"substituent": "tert-butyl", "molecule": "CC(C)(C)c1nc2ccc(C#N)cc2[nH]1", "product": "CC(C)(C)c1nc2c[c]c(C#N)cc2[nH]1 + [H]", "bond_dissociation_enthalpy_kcal_per_mol": 114.8}
{"substituent": "methoxy", "molecule": "COc1nc2ccc(C#N)cc2[nH]1", "product": "COc1nc2c[c]c(C#N)cc2[nH]1 + [H]", "bond_dissociation_enthalpy_kcal_per_mol": 114.8}
{"substituent": "methyl", "molecule": "Cc1nc2ccc(C#N)cc2[nH]1", "product": "Cc1nc2c[c]c(C#N)cc2[nH]1 + [H]", "bond_dissociation_enthalpy_kcal_per_mol": 114.8}
{"substituent": "hydroxy", "molecule": "N#Cc1ccc2nc(O)[nH]c2c1", "product": "N#Cc1[c]cc2nc(O)[nH]c2c1 + [H]", "bond_dissociation_enthalpy_kcal_per_mol": 114.8}
{"substituent": "ethynyl", "molecule": "C#Cc1nc2ccc(C#N)cc2[nH]1", "product": "C#Cc1nc2c[c]c(C#N)cc2[nH]1 + [H]", "bond_dissociation_enthalpy_kcal_per_mol": 115.0}
{"substituent": "acetyl", "molecule": "CC(=O)c1nc2ccc(C#N)cc2[nH]1", "product": "CC(=O)c1nc2c[c]c(C#N)cc2[nH]1 + [H]", "bond_dissociation_enthalpy_kcal_per_mol": 115.0}
{"substituent": "formyl", "molecule": "N#Cc1ccc2nc(C=O)[nH]c2c1", "product": "N#Cc1[c]cc2nc(C=O)[nH]c2c1 + [H]", "bond_dissociation_enthalpy_kcal_per_mol": 115.1}
{"substituent": "methylsulfonyl", "molecule": "CS(=O)(=O)c1nc2ccc(C#N)cc2[nH]1", "product": "CS(=O)(=O)c1nc2c[c]c(C#N)cc2[nH]1 + [H]", "bond_dissociation_enthalpy_kcal_per_mol": 115.1}
{"substituent": "carboxy", "molecule": "N#Cc1ccc2nc(C(=O)O)[nH]c2c1", "product": "N#Cc1[c]cc2nc(C(=O)O)[nH]c2c1 + [H]", "bond_dissociation_enthalpy_kcal_per_mol": 115.2}